Bond strengths, computed (isolated molecules, 298.15 K, some bonds left out, ±0.02 eV)

C#Cc1cnccc1C=O

bond: radicals formed | bond dissociation enthalpy (eV)
C-H: C#Cc1cnccc1[C]=O + hydrogen atom ([H]) | 3.995
C-C: C#Cc1[c]ccnc1 + formyl radical ([CH]=O) | 4.216
C-H: C#Cc1cn[c]cc1C=O + hydrogen atom ([H]) | 4.700
C-H: C#Cc1[c]nccc1C=O + hydrogen atom ([H]) | 4.705
C-H: C#Cc1cnc[c]c1C=O + hydrogen atom ([H]) | 5.011
C-H: [C]#Cc1cnccc1C=O + hydrogen atom ([H]) | 5.736
C-C: [C]#C + O=Cc1[c]cncc1 | 6.134

NNc1cnoc1

N-N: amino radical ([NH2]) + [NH]c1cnoc1 | 2.264
N-H: N[N]c1cnoc1 + hydrogen atom ([H]) | 3.219
N-H: [NH]Nc1cnoc1 + hydrogen atom ([H]) | 3.520
C-N: [NH]N + [c]1cnoc1 | 3.797
C-H: NNc1[c]onc1 + hydrogen atom ([H]) | 5.084
C-H: NNc1[c]noc1 + hydrogen atom ([H]) | 5.085

O=Cc1csc(Br)n1

C-Br: O=Cc1cs[c]n1 + bromine atom ([Br]) | 3.405
C-H: O=[C]c1csc(Br)n1 + hydrogen atom ([H]) | 4.021
C-C: formyl radical ([CH]=O) + Brc1n[c]cs1 | 4.356
C-H: O=Cc1[c]sc(Br)n1 + hydrogen atom ([H]) | 5.204

COc1ccc(C(=CP(C)C)C2CC2)cc1

C-O: methyl radical ([CH3]) + CP(C)C=C(c1ccc([O])cc1)C1CC1 | 2.723
C-P: COc1ccc(C(=C[P]C)C2CC2)cc1 + methyl radical ([CH3]) | 2.933
C-P: [CH]=C(c1ccc(OC)cc1)C1CC1 + C[P]C | 3.662
C-H: COc1ccc(C(=CP(C)C)[C]2CC2)cc1 + hydrogen atom ([H]) | 4.053
C-H: [CH2]Oc1ccc(C(=CP(C)C)C2CC2)cc1 + hydrogen atom ([H]) | 4.228
C-H: [CH2]P(C)C=C(c1ccc(OC)cc1)C1CC1 + hydrogen atom ([H]) | 4.233
C-C: COc1ccc([C]=CP(C)C)cc1 + [CH]1CC1 | 4.299
C-H: COc1ccc(C(=[C]P(C)C)C2CC2)cc1 + hydrogen atom ([H]) | 4.365
C-O: methoxy radical (C[O]) + CP(C)C=C(c1cc[c]cc1)C1CC1 | 4.414
C-H: COc1ccc(C(=CP(C)C)C2[CH]C2)cc1 + hydrogen atom ([H]) | 4.688
C-C: COc1cc[c]cc1 + CP(C)C=[C]C1CC1 | 4.796
C-H: COc1c[c]c(C(=CP(C)C)C2CC2)cc1 + hydrogen atom ([H]) | 4.846
C-H: COc1[c]cc(C(=CP(C)C)C2CC2)cc1 + hydrogen atom ([H]) | 4.903

C=CCC[SiH2]c1ccc(C(F)(F)F)cc1

C-C: allyl radical ([CH2]C=C) + [CH2][SiH2]c1ccc(C(F)(F)F)cc1 | 3.156
C-H: C=C[CH]C[SiH2]c1ccc(C(F)(F)F)cc1 + hydrogen atom ([H]) | 3.603
C-Si: [CH2]CC=C + FC(F)(F)c1ccc([SiH2])cc1 | 3.742
Si-H: C=CCC[SiH]c1ccc(C(F)(F)F)cc1 + hydrogen atom ([H]) | 3.969
C-H: C=CC[CH][SiH2]c1ccc(C(F)(F)F)cc1 + hydrogen atom ([H]) | 4.240
C-C: vinyl radical ([CH]=C) + [CH2]C[SiH2]c1ccc(C(F)(F)F)cc1 | 4.262
C-Si: C=CCC[SiH2] + FC(F)(F)c1cc[c]cc1 | 4.367
C-H: C=[C]CC[SiH2]c1ccc(C(F)(F)F)cc1 + hydrogen atom ([H]) | 4.681
C-C: C=CCC[SiH2]c1cc[c]cc1 + F[C](F)F | 4.778
C-H: [CH]=CCC[SiH2]c1ccc(C(F)(F)F)cc1 + hydrogen atom ([H]) | 4.823
C-H: C=CCC[SiH2]c1[c]cc(C(F)(F)F)cc1 + hydrogen atom ([H]) | 4.835
C-H: C=CCC[SiH2]c1c[c]c(C(F)(F)F)cc1 + hydrogen atom ([H]) | 4.931
C-F: C=CCC[SiH2]c1ccc([C](F)F)cc1 + fluorine atom ([F]) | 5.151

NC(=O)c1cc([N+](=O)[O-])ccc1C=O

C-N: NC(=O)c1c[c]ccc1C=O + O=[N+][O-] | 3.121
C-C: NC(=O)c1[c]ccc([N+](=O)[O-])c1 + formyl radical ([CH]=O) | 4.080
C-C: N[C]=O + O=Cc1[c]cc([N+](=O)[O-])cc1 | 4.267
C-N: amino radical ([NH2]) + O=[C]c1cc([N+](=O)[O-])ccc1C=O | 4.291
N-H: [NH]C(=O)c1cc([N+](=O)[O-])ccc1C=O + hydrogen atom ([H]) | 4.872
C-H: NC(=O)c1[c]c([N+](=O)[O-])ccc1C=O + hydrogen atom ([H]) | 4.961
C-H: NC(=O)c1cc([N+](=O)[O-])c[c]c1C=O + hydrogen atom ([H]) | 4.975
C-H: NC(=O)c1cc([N+](=O)[O-])[c]cc1C=O + hydrogen atom ([H]) | 5.023